Computed electron affinities of radicals (isolated molecules, 298.15 K, ±2 kJ/mol):

radical: anion | electron affinity (kJ/mol)
- C=C(C)[CH]C(=O)N=[N+]=[N-]: C=C(C)[CH-]C(=O)N=[N+]=[N-] | 216.9
- [CH2]C(=O)CC(=O)N=[N+]=[N-]: [CH2-]C(=O)CC(=O)N=[N+]=[N-] | 224.7
- CC(=O)[CH]C(=O)N=[N+]=[N-]: CC(=O)[CH-]C(=O)N=[N+]=[N-] | 312.5
- [CH2]C(=O)N=[N+]=[N-]: [CH2-]C(=O)N=[N+]=[N-] | 225.7
- CC[CH]C(=O)N=[N+]=[N-]: CC[CH-]C(=O)N=[N+]=[N-] | 209.8
- CN(C)[CH]C(=O)N=[N+]=[N-]: CN(C)[CH-]C(=O)N=[N+]=[N-] | 154.3
- CS[CH]C(=O)N=[N+]=[N-]: CS[CH-]C(=O)N=[N+]=[N-] | 216.2
- N#C[CH]C(=O)N=[N+]=[N-]: N#C[CH-]C(=O)N=[N+]=[N-] | 318.1
- N#C[CH]CC(=O)N=[N+]=[N-]: N#C[CH-]CC(=O)N=[N+]=[N-] | 188.1
- N#CC[CH]C(=O)N=[N+]=[N-]: N#CC[CH-]C(=O)N=[N+]=[N-] | 270.3